# Calculated isomers (isolated molecules, 298.15 K)

## C12H16N6OS (±4 kJ/mol)

isomer                                       relative enthalpy (kJ/mol)
CN(C)c1ccc(CNc2csc(N)n2)nc1C(N)=O            0.0
C#Cc1nsc([C@@](C)(CC#N)CNC(=O)[C@H](N)CN)n1  144.1

## C7H10O3 (±0.8 kJ/mol)

isomer                     relative enthalpy (kJ/mol)
O=C(O)[C@@H](O)/C=C\C1CC1  7.0
O=C(O)[C@@H](O)/C=C/C1CC1  0.0

## C11H11NO4 (±1.1 kJ/mol)

isomer                                  relative enthalpy (kJ/mol)
COc1ccc([C@@H]2C(=O)N[C@H]2C(=O)O)cc1   1.2
COc1ccc([C@@H]2C(=O)N[C@@H]2C(=O)O)cc1  0.0